Bond dissociation enthalpy by substituent (calculated, isolated molecules, 298.15 K, ±0.4 kcal/mol)

{"substituent": "amino", "molecule": "CC(N)(C#N)CN", "product": "CC(N)(C#N)[CH]N + [H]", "bond_dissociation_enthalpy_kcal_per_mol": 94.1}
{"substituent": "hydroxy", "molecule": "CC(N)(C#N)CO", "product": "CC(N)(C#N)[CH]O + [H]", "bond_dissociation_enthalpy_kcal_per_mol": 95.5}
{"substituent": "phenoxy", "molecule": "CC(N)(C#N)COc1ccccc1", "product": "CC(N)(C#N)[CH]Oc1ccccc1 + [H]", "bond_dissociation_enthalpy_kcal_per_mol": 97.9}
{"substituent": "isopropyl", "molecule": "CC(C)CC(C)(N)C#N", "product": "CC(C)[CH]C(C)(N)C#N + [H]", "bond_dissociation_enthalpy_kcal_per_mol": 99.0}
{"substituent": "chloro", "molecule": "CC(N)(C#N)CCl", "product": "CC(N)(C#N)[CH]Cl + [H]", "bond_dissociation_enthalpy_kcal_per_mol": 99.7}
{"substituent": "aminomethyl", "molecule": "CC(N)(C#N)CCN", "product": "CC(N)(C#N)[CH]CN + [H]", "bond_dissociation_enthalpy_kcal_per_mol": 101.2}
{"substituent": "hydroxymethyl", "molecule": "CC(N)(C#N)CCO", "product": "CC(N)(C#N)[CH]CO + [H]", "bond_dissociation_enthalpy_kcal_per_mol": 102.0}
{"substituent": "H", "molecule": "CC(C)(N)C#N", "product": "[CH2]C(C)(N)C#N + [H]", "bond_dissociation_enthalpy_kcal_per_mol": 103.7}